A molecule relaxed and distorted: computed positions (nm); atoms in the order of the SMILES, hydrogens last

CN(C)C1=CCC[C@@H]1C1CCC1

37.0 kJ/mol higher:
31
positions
C -0.0732 0.1715 -0.1871
N -0.0202 0.1801 -0.0508
C -0.0272 0.3163 -0.0025
C -0.0692 0.0874 0.0403
C -0.1033 0.1057 0.1665
C -0.1319 -0.0256 0.2391
C -0.1443 -0.1242 0.1188
C -0.0633 -0.0595 0.0061
C 0.0798 -0.1120 0.0095
C 0.1767 -0.0783 -0.1105
C 0.2321 -0.2184 -0.0933
C 0.1073 -0.2619 -0.0288
H -0.0208 0.2401 -0.2498
H -0.1821 0.1960 -0.1912
H -0.0641 0.0699 -0.2236
H 0.0197 0.3828 -0.0762
H -0.1260 0.3522 0.0204
H 0.0313 0.3226 0.0904
H -0.1045 0.2020 0.2208
H -0.0458 -0.0513 0.3036
H -0.2240 -0.0196 0.3015
H -0.2516 -0.1242 0.0903
H -0.1163 -0.2245 0.1481
H -0.1115 -0.0825 -0.0861
H 0.1270 -0.0881 0.1034
H 0.2425 0.0075 -0.0947
H 0.1241 -0.0647 -0.2024
H 0.2679 -0.2697 -0.1888
H 0.3181 -0.2198 -0.0294
H 0.0324 -0.2964 -0.0987
H 0.1097 -0.3341 0.0551

Relaxed:
31
positions
C -0.0755 0.1716 -0.1860
N -0.0219 0.1821 -0.0513
C -0.0253 0.3182 -0.0024
C -0.0676 0.0869 0.0397
C -0.1039 0.1070 0.1678
C -0.1310 -0.0230 0.2383
C -0.1460 -0.1217 0.1214
C -0.0628 -0.0613 0.0072
C 0.0805 -0.1125 0.0076
C 0.1771 -0.0759 -0.1075
C 0.2368 -0.2179 -0.0957
C 0.1060 -0.2613 -0.0259
H -0.0213 0.2399 -0.2511
H -0.1823 0.1970 -0.1900
H -0.0626 0.0708 -0.2243
H 0.0183 0.3840 -0.0773
H -0.1276 0.3522 0.0190
H 0.0334 0.3259 0.0890
H -0.1069 0.2028 0.2176
H -0.0476 -0.0508 0.3035
H -0.2202 -0.0197 0.3010
H -0.2507 -0.1254 0.0914
H -0.1145 -0.2230 0.1461
H -0.1073 -0.0848 -0.0898
H 0.1273 -0.0880 0.1034
H 0.2424 0.0100 -0.0943
H 0.1224 -0.0649 -0.2013
H 0.2652 -0.2692 -0.1873
H 0.3206 -0.2196 -0.0262
H 0.0328 -0.2968 -0.0986
H 0.1123 -0.3325 0.0561